Conformers of C#CC[C@@](C)(F)[C@@]1(N)C[C@@H](C=O)OCS1, calculated (gas phase, atoms numbered as in the SMILES, hydrogens last, from a machine-learned potential, ±0.4 kJ/mol):

conformer: shape | relative energy (kJ/mol)
1: C2-C3-C4-C5 -46°; C3-C4-C7-N8 -169°; C4-C7-N8-H22 53°; C9-C10-C11-O12 -40°; C4 on C7 equatorial; N8 on C7 axial; C11 on C10 equatorial | 0.0
2: C2-C3-C4-C5 60°; C3-C4-C7-N8 71°; C4-C7-N8-H22 -55°; C9-C10-C11-O12 -47°; C4 on C7 equatorial; N8 on C7 axial; C11 on C10 equatorial | 3.2
3: C2-C3-C4-C5 51°; C3-C4-C7-N8 -60°; C4-C7-N8-H22 -49°; C9-C10-C11-O12 -44°; C4 on C7 equatorial; N8 on C7 axial; C11 on C10 equatorial | 4.1
4: C2-C3-C4-C5 -46°; C3-C4-C7-N8 -170°; C4-C7-N8-H22 -69°; C9-C10-C11-O12 121°; C4 on C7 equatorial; N8 on C7 axial; C11 on C10 equatorial | 9.7
5: C2-C3-C4-C5 178°; C3-C4-C7-N8 -75°; C4-C7-N8-H22 59°; C9-C10-C11-O12 122°; C4 on C7 equatorial; N8 on C7 axial; C11 on C10 equatorial | 15.3